**Vibrations, computed (gas phase, harmonic)**

**NC1(S(N)(=O)=O)C[C@H]2CCCC[C@@H]2C1, C9H18N2O2S**

Vibrational wavenumbers, cm⁻¹: 36, 72, 104, 174, 192, 210, 233, 262, 282, 308, 319, 338, 341, 390, 407, 439, 454, 471, 506, 515, 544, 588, 592, 670, 714, 791, 834, 843, 858, 868, 882, 898, 935, 953, 955, 987, 1034, 1070, 1072, 1087, 1090, 1104, 1124, 1138, 1154, 1173, 1180, 1224, 1240, 1265, 1274, 1297, 1306, 1328, 1332, 1336, 1355, 1357, 1377, 1380, 1387, 1390, 1412, 1414, 1481, 1487, 1492, 1493, 1495, 1506, 1593, 1666, 2992, 3005, 3015, 3018, 3020, 3024, 3050, 3055, 3068, 3071, 3076, 3081, 3110, 3119, 3491, 3533, 3581, 3643
Zero-point energy: 736 kJ/mol
Entropy at 298.15 K (vibrations below 60 cm^-1 counted as 60): 473.3 J/(mol K)
Rotational constants (GHz): 1.375, 0.370, 0.358

**N[C@]1(S(N)(=O)=O)C[C@@H]2CCCC[C@@H]2C1, C9H18N2O2S**

Vibrational wavenumbers, cm⁻¹: 52, 73, 104, 160, 179, 213, 221, 253, 277, 319, 345, 349, 361, 385, 407, 438, 450, 483, 491, 531, 583, 598, 624, 669, 754, 784, 810, 836, 861, 871, 885, 897, 919, 940, 959, 1002, 1023, 1044, 1062, 1070, 1079, 1086, 1114, 1133, 1146, 1170, 1183, 1217, 1242, 1263, 1279, 1294, 1308, 1324, 1332, 1349, 1353, 1366, 1376, 1381, 1386, 1390, 1407, 1414, 1478, 1488, 1492, 1496, 1502, 1515, 1592, 1666, 3013, 3021, 3027, 3029, 3034, 3045, 3060, 3065, 3067, 3072, 3076, 3082, 3111, 3115, 3488, 3532, 3577, 3643
Zero-point energy: 737 kJ/mol
Entropy at 298.15 K (vibrations below 60 cm^-1 counted as 60): 472.6 J/(mol K)
Rotational constants (GHz): 1.410, 0.394, 0.373

**N[C@@]1(S(N)(=O)=O)C[C@@H]2CCCC[C@@H]2C1, C9H18N2O2S**

Vibrational wavenumbers, cm⁻¹: 54, 66, 107, 165, 196, 210, 240, 254, 272, 298, 337, 346, 370, 388, 405, 430, 452, 478, 498, 539, 579, 603, 631, 668, 761, 784, 816, 838, 862, 869, 880, 903, 924, 940, 967, 988, 1019, 1052, 1063, 1073, 1085, 1087, 1113, 1117, 1150, 1167, 1185, 1211, 1247, 1260, 1287, 1295, 1305, 1315, 1340, 1345, 1352, 1366, 1376, 1382, 1387, 1391, 1407, 1410, 1478, 1487, 1489, 1496, 1502, 1514, 1593, 1665, 3013, 3018, 3029, 3030, 3035, 3045, 3063, 3065, 3068, 3073, 3076, 3082, 3113, 3121, 3492, 3533, 3584, 3644
Zero-point energy: 737 kJ/mol
Entropy at 298.15 K (vibrations below 60 cm^-1 counted as 60): 472.1 J/(mol K)
Rotational constants (GHz): 1.227, 0.426, 0.402